**Vibrations (computed, gas phase, harmonic)**

**C#CCNC(=O)[C@@H](N)S, C5H8N2OS**

Vibrational wavenumbers, cm⁻¹: 14, 57, 88, 139, 207, 253, 266, 293, 310, 324, 358, 466, 546, 555, 603, 647, 679, 728, 796, 866, 894, 955, 994, 1022, 1113, 1142, 1189, 1239, 1250, 1269, 1382, 1414, 1509, 1548, 1666, 1736, 2186, 2692, 3048, 3079, 3095, 3463, 3505, 3600, 3616
Zero-point energy: 81.2 kcal/mol
Entropy at 298.15 K (vibrations below 60 cm^-1 counted as 60): 424.0 J/(mol K)
Rotational constants (GHz): 3.155, 0.641, 0.564

**C/C=C(/C1CC1)C(F)(F)F, C7H9F3**

Vibrational wavenumbers, cm⁻¹: 31, 70, 119, 161, 186, 201, 277, 320, 350, 382, 486, 511, 585, 599, 684, 760, 794, 837, 868, 898, 928, 985, 1041, 1056, 1069, 1086, 1136, 1147, 1158, 1174, 1203, 1220, 1231, 1290, 1385, 1424, 1436, 1473, 1494, 1502, 1517, 1727, 3044, 3100, 3148, 3155, 3158, 3165, 3174, 3236, 3248
Zero-point energy: 93.3 kcal/mol
Entropy at 298.15 K (vibrations below 60 cm^-1 counted as 60): 413.3 J/(mol K)
Rotational constants (GHz): 1.764, 1.144, 0.832

**C/C=C(\C1CC1)C(F)(F)F, C7H9F3**

Vibrational wavenumbers, cm⁻¹: 43, 64, 134, 167, 175, 218, 263, 333, 347, 389, 417, 523, 579, 637, 690, 746, 802, 833, 880, 902, 934, 1004, 1015, 1064, 1072, 1090, 1127, 1134, 1160, 1173, 1209, 1215, 1231, 1342, 1354, 1413, 1446, 1476, 1493, 1500, 1518, 1728, 3041, 3098, 3148, 3154, 3155, 3162, 3180, 3237, 3256
Zero-point energy: 93.3 kcal/mol
Entropy at 298.15 K (vibrations below 60 cm^-1 counted as 60): 413.3 J/(mol K)
Rotational constants (GHz): 1.705, 1.164, 0.818

**C=C[C@@H](C=O)/C=C\C1CCC1, C10H14O**

Vibrational wavenumbers, cm⁻¹: 12, 33, 59, 87, 104, 140, 179, 260, 316, 320, 369, 430, 521, 565, 599, 643, 655, 765, 792, 799, 910, 914, 938, 951, 951, 972, 1000, 1008, 1028, 1036, 1040, 1080, 1106, 1131, 1188, 1205, 1238, 1249, 1255, 1258, 1272, 1283, 1287, 1305, 1328, 1354, 1412, 1444, 1458, 1482, 1492, 1517, 1682, 1707, 1781, 2918, 3055, 3058, 3069, 3076, 3090, 3117, 3121, 3124, 3135, 3147, 3148, 3159, 3244
Zero-point energy: 134.9 kcal/mol
Entropy at 298.15 K (vibrations below 60 cm^-1 counted as 60): 454.0 J/(mol K)
Rotational constants (GHz): 1.739, 0.565, 0.477